Relaxed molecules, computed positions (Å). Atoms in no particular order

atom  x (Å)   y (Å)   z (Å)
O1    -2.432  -0.679  -0.087
C2    -0.154  0.800   -1.105
H3    -1.687  2.351   -1.351
H4    0.323   1.294   -1.951
H5    -2.268  -0.680  -2.209
H6    4.649   -1.873  0.485
H7    0.481   1.468   2.162
C8    0.859   -1.754  0.415
C9    0.803   0.755   0.113
H10   -3.979  -0.726  -1.545
H11   -0.494  3.096   0.575
H12   1.543   1.551   0.003
H13   -0.399  -0.212  -1.418
C14   -2.946  -0.434  -1.402
H15   -1.902  2.364   1.344
H16   3.516   0.306   0.188
N17   2.922   -2.980  0.604
C18   -2.633  0.677   -0.508
H19   -0.223  -1.784  0.400
C20   3.567   -1.822  0.463
C21   -1.417  1.562   -0.647
H22   -3.474  1.151   -0.009
C23   1.540   -0.544  0.270
C24   1.586   -2.925  0.577
C25   -0.093  1.112   1.307
C26   -1.033  2.157   0.719
H27   1.072   -3.870  0.694
C28   2.930   -0.597  0.296
H29   -0.659  0.232   1.617

Bonds of each atom but hydrogen, with their lengths:
O1: C14 1.433, C18 1.434
C2: H4 1.090, C9 1.550, H13 1.087, C21 1.545
C8: H19 1.083, C23 1.396, C24 1.388
C9: C2 1.550, H12 1.092, C23 1.502, C25 1.535
C14: O1 1.433, H5 1.082, H10 1.083, C18 1.460
N17: C20 1.333, C24 1.337
C18: O1 1.434, C14 1.460, C21 1.510, H22 1.087
C20: H6 1.083, N17 1.333, C28 1.391
C21: C2 1.545, H3 1.091, C18 1.510, C26 1.539
C23: C8 1.396, C9 1.502, C28 1.391
C24: C8 1.388, N17 1.337, H27 1.082
C25: H7 1.090, C9 1.535, C26 1.524, H29 1.091
C26: H11 1.092, H15 1.090, C21 1.539, C25 1.524
C28: H16 1.082, C20 1.391, C23 1.391

Aromatic bonds: C8:C23, C8:C24, N17:C20, N17:C24, C20:C28, C23:C28

SMILES: c1cc([C@@H]2CC[C@H]([C@H]3CO3)C2)ccn1

Atoms in the order of the SMILES: C24, C8, C23, C9, C25, C26, C21, C18, C14, O1, C2, C28, C20, N17


atom  x (Å)   y (Å)   z (Å)
H1    -2.506  0.396   -0.874
H2    -1.923  -1.120  -3.046
C3    -2.163  -1.737  -2.181
H4    3.432   0.556   1.676
C5    0.759   2.029   0.858
C6    2.571   0.500   1.014
H7    2.796   1.021   0.081
O8    -0.031  1.303   -0.052
O9    1.529   1.233   1.694
N10   -1.807  -0.140  -0.392
H11   2.152   -1.395  1.580
H12   -3.230  -1.653  -1.984
H13   -0.556  -0.227  1.232
N14   2.289   -0.862  0.735
H15   -1.907  -2.767  -2.403
C16   -1.022  0.523   0.595
H17   1.484   -0.995  0.137
O18   -0.359  -1.868  -0.609
H19   1.381   2.672   0.232
H20   0.127   2.633   1.515
C21   -1.347  -1.276  -1.002
H22   -1.667  1.170   1.194

Bonds of each atom but hydrogen, with their lengths:
C3: H2 1.089, H12 1.088, H15 1.084, C21 1.506
C5: O8 1.407, O9 1.388, H19 1.092, H20 1.094
C6: H4 1.088, H7 1.092, O9 1.444, N14 1.419
O8: C5 1.407, C16 1.417
O9: C5 1.388, C6 1.444
N10: H1 1.004, C16 1.425, C21 1.369
N14: C6 1.419, H11 1.008, H17 1.012
C16: O8 1.417, N10 1.425, H13 1.089, H22 1.092
O18: C21 1.217
C21: C3 1.506, N10 1.369, O18 1.217

Double bond: O18=C21

SMILES: CC(=O)NCOCOCN

Atoms in the order of the SMILES: C3, C21, O18, N10, C16, O8, C5, O9, C6, N14


atom  x (Å)   y (Å)   z (Å)
H1    1.454   -0.985  -0.307
H2    -1.055  0.075   -1.900
N3    0.789   -1.671  0.024
C4    -0.430  0.965   -2.056
H5    -0.500  -2.000  1.615
O6    -0.243  1.396   -3.175
C7    -0.805  -0.019  0.856
C8    0.110   -1.188  1.221
H9    -1.507  -0.356  0.097
H10   0.789   2.450   -1.068
H11   0.510   1.703   1.179
C12   -0.009  1.161   0.394
H13   0.793   -0.874  2.020
H14   -1.377  0.267   1.739
H15   1.311   -2.513  0.226
C16   0.167   1.587   -0.866

Bonds of each atom but hydrogen, with their lengths:
N3: H1 1.011, C8 1.458, H15 1.011
C4: H2 1.099, O6 1.214, C16 1.469
O6: C4 1.214
C7: C8 1.529, H9 1.087, C12 1.496, H14 1.090
C8: N3 1.458, H5 1.089, C7 1.529, H13 1.097
C12: C7 1.496, H11 1.086, C16 1.342
C16: C4 1.469, H10 1.083, C12 1.342

Double bonds: C4=O6, C12=C16

SMILES: NCC/C=C\C=O

Atoms in the order of the SMILES: N3, C8, C7, C12, C16, C4, O6


atom  x (Å)   y (Å)   z (Å)
Cl1   4.489   -0.602  -0.531
C2    0.550   -0.999  -0.993
C3    2.786   -0.600  -0.229
H4    -1.607  -0.340  1.563
H5    0.560   0.083   2.212
H6    -0.129  -1.327  -1.769
H7    -2.138  2.568   -0.834
C8    0.939   -0.223  1.247
C9    0.049   -0.614  0.251
H10   -2.051  0.181   -1.406
H11   -3.217  0.452   -0.114
Cl12  -1.788  2.462   1.479
Br13  -2.255  -2.305  0.226
C14   1.915   -0.996  -1.239
C15   2.311   -0.214  1.015
H16   3.003   0.089   1.787
C17   -1.425  -0.549  0.513
C18   -1.603  1.868   -0.199
H19   2.308   -1.301  -2.197
H20   -0.542  1.910   -0.425
C21   -2.156  0.465   -0.357

Bonds of each atom but hydrogen, with their lengths:
Cl1: C3 1.730
C2: H6 1.082, C9 1.395, C14 1.387
C3: Cl1 1.730, C14 1.391, C15 1.386
C8: H5 1.081, C9 1.392, C15 1.392
C9: C2 1.395, C8 1.392, C17 1.499
Cl12: C18 1.790
Br13: C17 1.963
C14: C2 1.387, C3 1.391, H19 1.079
C15: C3 1.386, C8 1.392, H16 1.080
C17: H4 1.086, C9 1.499, Br13 1.963, C21 1.523
C18: H7 1.086, Cl12 1.790, H20 1.086, C21 1.516
C21: H10 1.092, H11 1.089, C17 1.523, C18 1.516

Aromatic bonds: C2:C9, C2:C14, C3:C14, C3:C15, C8:C9, C8:C15

SMILES: ClCC[C@@H](Br)c1ccc(Cl)cc1

Atoms in the order of the SMILES: Cl12, C18, C21, C17, Br13, C9, C2, C14, C3, Cl1, C15, C8


atom  x (Å)   y (Å)   z (Å)
H1    -0.134  2.120   1.475
H2    -1.026  -1.339  -0.939
C3    -0.918  -3.037  1.057
F4    -0.378  4.065   -1.716
H5    -1.895  -2.585  0.942
O6    0.068   2.273   -0.606
C7    0.932   -0.484  -0.616
C8    0.148   1.567   0.592
H9    0.917   0.157   -1.494
C10   -0.343  3.547   -0.504
C11   0.003   -1.687  -0.842
F12   -1.561  3.646   0.035
H13   -0.800  -3.775  1.837
H14   1.956   -0.848  -0.498
F15   0.473   4.284   0.252
C16   0.550   0.304   0.595
H17   1.061   -3.168  0.402
H18   0.576   -0.184  1.560
H19   0.279   -2.158  -1.788
C20   0.092   -2.698  0.258

Bonds of each atom but hydrogen, with their lengths:
C3: H5 1.083, H13 1.080, C20 1.332
F4: C10 1.319
O6: C8 1.393, C10 1.343
C7: H9 1.087, C11 1.537, H14 1.093, C16 1.494
C8: H1 1.079, O6 1.393, C16 1.325
C10: F4 1.319, O6 1.343, F12 1.336, F15 1.334
C11: H2 1.091, C7 1.537, H19 1.092, C20 1.497
F12: C10 1.336
F15: C10 1.334
C16: C7 1.494, C8 1.325, H18 1.082
C20: C3 1.332, C11 1.497, H17 1.087

Double bonds: C3=C20, C8=C16

SMILES: C=CCC/C=C\OC(F)(F)F

Atoms in the order of the SMILES: C3, C20, C11, C7, C16, C8, O6, C10, F15, F12, F4


atom  x (Å)   y (Å)   z (Å)
C1    -0.281  0.809   -1.435
C2    0.155   0.509   2.333
H3    -2.061  -1.070  0.566
C4    0.765   0.384   -2.301
H5    0.607   0.203   3.272
O6    -0.680  -0.551  1.915
H7    2.020   -1.454  -2.166
C8    -0.423  -0.147  -0.458
H9    0.939   0.717   1.600
H10   -0.426  1.423   2.492
H11   -0.865  1.710   -1.516
C12   -1.352  -0.254  0.702
C13   1.233   -0.812  -1.817
H14   -1.917  0.680   0.789
H15   0.654   -1.915  -0.101
H16   1.133   0.896   -3.172
N17   0.498   -1.129  -0.705

Bonds of each atom but hydrogen, with their lengths:
C1: C4 1.423, C8 1.374, H11 1.077
C2: H5 1.086, O6 1.413, H9 1.093, H10 1.095
C4: C1 1.423, C13 1.372, H16 1.075
O6: C2 1.413, C12 1.418
C8: C1 1.374, C12 1.490, N17 1.369
C12: H3 1.090, O6 1.418, C8 1.490, H14 1.095
C13: C4 1.372, H7 1.074, N17 1.370
N17: C8 1.369, C13 1.370, H15 1.003

Aromatic bonds: C1:C4, C1:C8, C4:C13, C8:N17, C13:N17

SMILES: COCc1ccc[nH]1

Atoms in the order of the SMILES: C2, O6, C12, C8, C1, C4, C13, N17


atom  x (Å)   y (Å)   z (Å)
H1    -2.339  2.401   1.995
C2    0.080   -0.566  2.482
C3    -1.104  -0.735  -1.644
F4    -2.985  0.741   3.863
C5    -1.653  1.578   2.120
C6    1.547   0.197   0.589
C7    -1.261  1.134   -3.001
C8    -1.893  0.622   3.088
S9    0.338   1.232   -2.389
H10   -0.324  2.180   0.554
H11   -1.432  -1.638  -1.150
H12   -2.931  -0.211  -2.787
H13   3.287   -1.417  -0.758
H14   2.902   -0.036  -1.787
H15   -1.267  -1.172  4.063
C16   0.148   -0.217  -1.465
C17   -0.522  1.444   1.322
C18   -1.046  -0.453  3.290
H19   -1.623  1.883   -3.684
H20   1.621   -1.581  -3.010
H21   0.908   -1.701  -0.201
H22   2.382   -0.219  1.157
C23   2.521   -0.989  -1.403
C24   1.250   -0.740  -0.594
H25   0.754   -1.400  2.629
C26   0.359   0.375   1.491
H27   1.871   1.166   0.204
C28   -1.914  0.038   -2.522
O29   2.326   -1.917  -2.450

Bonds of each atom but hydrogen, with their lengths:
C2: C18 1.391, H25 1.082, C26 1.395
C3: H11 1.080, C16 1.367, C28 1.423
F4: C8 1.344
C5: H1 1.079, C8 1.382, C17 1.391
C6: H22 1.092, C24 1.538, C26 1.502, H27 1.092
C7: S9 1.715, H19 1.076, C28 1.363
C8: F4 1.344, C5 1.382, C18 1.383
S9: C7 1.715, C16 1.729
C16: C3 1.367, S9 1.729, C24 1.499
C17: C5 1.391, H10 1.082, C26 1.396
C18: C2 1.391, C8 1.383, H15 1.079
C23: H13 1.089, H14 1.096, C24 1.527, O29 1.413
C24: C6 1.538, C16 1.499, H21 1.093, C23 1.527
C26: C2 1.395, C6 1.502, C17 1.396
C28: C3 1.423, C7 1.363, H12 1.080
O29: H20 0.961, C23 1.413

Aromatic bonds: C2:C18, C2:C26, C3:C16, C3:C28, C5:C8, C5:C17, C7:S9, C7:C28, C8:C18, S9:C16, C17:C26

SMILES: OC[C@@H](Cc1ccc(F)cc1)c1cccs1

Atoms in the order of the SMILES: O29, C23, C24, C6, C26, C17, C5, C8, F4, C18, C2, C16, C3, C28, C7, S9


atom  x (Å)   y (Å)   z (Å)
H1    -1.054  -1.518  0.645
H2    0.986   1.490   0.643
Cl3   0.468   -0.320  2.968
H4    -1.021  0.005   -2.113
H5    -0.626  1.475   -0.068
H6    -1.516  0.201   1.832
C7    0.078   0.896   0.534
N8    -0.739  -1.270  -0.283
C9    0.830   -0.070  -1.646
H10   1.181   -0.990  -2.130
H11   1.651   0.647   -1.659
C12   -0.552  0.696   1.895
O13   -0.237  0.499   -2.375
H14   -0.682  1.642   2.409
H15   -0.473  -2.142  -0.726
H16   1.281   -0.858  0.285
C17   0.428   -0.384  -0.212

Bonds of each atom but hydrogen, with their lengths:
Cl3: C12 1.796
C7: H2 1.090, H5 1.092, C12 1.513, C17 1.522
N8: H1 1.011, H15 1.014, C17 1.467
C9: H10 1.097, H11 1.090, O13 1.412, C17 1.522
C12: Cl3 1.796, H6 1.085, C7 1.513, H14 1.084
O13: H4 0.963, C9 1.412
C17: C7 1.522, N8 1.467, C9 1.522, H16 1.095

SMILES: N[C@@H](CO)CCCl

Atoms in the order of the SMILES: N8, C17, C9, O13, C7, C12, Cl3